Computed enthalpies of homolysis (gas phase, 298.15 K, some bonds left out, machine-learned potential, ±2 kJ/mol)

**C=Cc1ccc(N=[N+]=[N-])cc1**

bond,radicals formed,enthalpy of homolysis (kJ/mol)
C-C,vinyl radical ([CH]=C) + [N-]=[N+]=Nc1cc[c]cc1,489
C-N,C=Cc1cc[c]cc1 + [N]=[N+]=[N-],372
C-H,[CH]=Cc1ccc(N=[N+]=[N-])cc1 + hydrogen atom ([H]),464
C-H,C=[C]c1ccc(N=[N+]=[N-])cc1 + hydrogen atom ([H]),430
C-H,C=Cc1[c]cc(N=[N+]=[N-])cc1 + hydrogen atom ([H]),470
C-H,C=Cc1c[c]c(N=[N+]=[N-])cc1 + hydrogen atom ([H]),475

**C#CNCC(=O)O**

bond,radicals formed,enthalpy of homolysis (kJ/mol)
C-N,[C]#C + [NH]CC(=O)O,488
C-N,C#C[NH] + [CH2]C(=O)O,269
C-C,C#CN[CH2] + O=[C]O,358
C-O,C#CNC[C]=O + hydroxyl radical ([OH]),459
C-H,[C]#CNCC(=O)O + hydrogen atom ([H]),486
N-H,C#C[N]CC(=O)O + hydrogen atom ([H]),361
C-H,C#CN[CH]C(=O)O + hydrogen atom ([H]),339

**CN(C=Cc1ccc(Cl)cc1)CC1CC1**

bond,radicals formed,enthalpy of homolysis (kJ/mol)
C-N,methyl radical ([CH3]) + Clc1ccc(C=C[N]CC2CC2)cc1,269
C-N,C[N]CC1CC1 + [CH]=Cc1ccc(Cl)cc1,405
C-C,[CH]=CN(C)CC1CC1 + Clc1cc[c]cc1,499
C-Cl,CN(C=Cc1cc[c]cc1)CC1CC1 + chlorine atom ([Cl]),408
C-N,C[N]C=Cc1ccc(Cl)cc1 + [CH2]C1CC1,262
C-C,[CH2]N(C)C=Cc1ccc(Cl)cc1 + [CH]1CC1,374
C-H,[CH2]N(C=Cc1ccc(Cl)cc1)CC1CC1 + hydrogen atom ([H]),380
C-H,CN([C]=Cc1ccc(Cl)cc1)CC1CC1 + hydrogen atom ([H]),440
C-H,CN(C=[C]c1ccc(Cl)cc1)CC1CC1 + hydrogen atom ([H]),444
C-H,CN(C=Cc1[c]cc(Cl)cc1)CC1CC1 + hydrogen atom ([H]),472
C-H,CN(C=Cc1c[c]c(Cl)cc1)CC1CC1 + hydrogen atom ([H]),477
C-H,CN([CH]C1CC1)C=Cc1ccc(Cl)cc1 + hydrogen atom ([H]),371
C-H,CN(C=Cc1ccc(Cl)cc1)C[C]1CC1 + hydrogen atom ([H]),446
C-H,CN(C=Cc1ccc(Cl)cc1)CC1[CH]C1 + hydrogen atom ([H]),455

**CC(=O)OCNC(=O)OCS**

bond,radicals formed,enthalpy of homolysis (kJ/mol)
C-C,methyl radical ([CH3]) + O=[C]OCNC(=O)OCS,399
C-O,acetyl radical (C[C]=O) + [O]CNC(=O)OCS,423
C-O,CC([O])=O + [CH2]NC(=O)OCS,364
C-N,[CH2]OC(C)=O + [NH]C(=O)OCS,421
C-N,CC(=O)OC[NH] + O=[C]OCS,441
C-O,CC(=O)OCN[C]=O + [O]CS,419
C-O,CC(=O)OCNC([O])=O + [CH2]S,353
C-S,[CH2]OC(=O)NCOC(C)=O + sulfanyl radical ([SH]),314
C-H,[CH2]C(=O)OCNC(=O)OCS + hydrogen atom ([H]),422
C-H,CC(=O)O[CH]NC(=O)OCS + hydrogen atom ([H]),415
N-H,CC(=O)OC[N]C(=O)OCS + hydrogen atom ([H]),473
C-H,CC(=O)OCNC(=O)O[CH]S + hydrogen atom ([H]),407
S-H,CC(=O)OCNC(=O)OC[S] + hydrogen atom ([H]),368